## Enthalpies of homolysis (computed, gas phase, 298.15 K, from a machine-learned potential, ±0.02 eV)

### C#CCC(=O)Nc1cccc(N(C)C)c1

bond: radicals formed, enthalpy of homolysis (eV)
C-H: [C]#CCC(=O)Nc1cccc(N(C)C)c1 + [H] (hydrogen atom), 5.788
C-C: [C]#C + [CH2]C(=O)Nc1cccc(N(C)C)c1, 5.280
C-H: C#CCC(=O)Nc1[c]ccc(N(C)C)c1 + [H] (hydrogen atom), 4.960
C-N: C#CCC([NH])=O + CN(C)c1c[c]ccc1, 4.925
C-H: C#CCC(=O)Nc1c[c]cc(N(C)C)c1 + [H] (hydrogen atom), 4.875
C-H: C#CCC(=O)Nc1cc[c]c(N(C)C)c1 + [H] (hydrogen atom), 4.856
C-H: C#CCC(=O)Nc1[c]c(N(C)C)ccc1 + [H] (hydrogen atom), 4.832
N-H: C#CCC(=O)[N]c1cccc(N(C)C)c1 + [H] (hydrogen atom), 4.268
C-N: C#CCC(=O)Nc1c[c]ccc1 + C[N]C, 4.134
C-H: C#CCC(=O)Nc1cccc(N([CH2])C)c1 + [H] (hydrogen atom), 3.904
C-N: C#CC[C]=O + CN(C)c1cccc([NH])c1, 3.788
C-H: C#C[CH]C(=O)Nc1cccc(N(C)C)c1 + [H] (hydrogen atom), 3.743
C-C: C#C[CH2] + CN(C)c1cccc(N[C]=O)c1, 3.330
C-N: C#CCC(=O)Nc1cccc([N]C)c1 + [CH3] (methyl radical), 3.051

### COC(=O)C1CCN(C=O)CC1

C-H: COC(=O)C1[CH]CN(C=O)CC1 + [H] (hydrogen atom), 4.385
C-O: C[O] (methoxy radical) + O=[C]C1CCN(C=O)CC1, 4.355
C-H: [CH2]OC(=O)C1CCN(C=O)CC1 + [H] (hydrogen atom), 4.305
C-N: COC(=O)C1CC[N]CC1 + [CH]=O (formyl radical), 4.118
C-H: COC(=O)C1CCN([C]=O)CC1 + [H] (hydrogen atom), 4.084
C-H: COC(=O)C1C[CH]N(C=O)CC1 + [H] (hydrogen atom), 4.053
C-C: CO[C]=O + O=CN1CC[CH]CC1, 4.004
C-H: COC(=O)[C]1CCN(C=O)CC1 + [H] (hydrogen atom), 3.949
C-O: [CH3] (methyl radical) + [O]C(=O)C1CCN(C=O)CC1, 3.801

### FC(F)(F)c1ccc(C2CC2)cc1 ((4-(trifluoromethyl)phenyl)cyclopropane)

C-F: [F] (fluorine atom) + F[C](F)c1ccc(C2CC2)cc1, 5.184
C-H: FC(F)(F)c1[c]cc(C2CC2)cc1 + [H] (hydrogen atom), 4.940
C-C: FC(F)(F)c1cc[c]cc1 + [CH]1CC1, 4.918
C-H: FC(F)(F)c1c[c]c(C2CC2)cc1 + [H] (hydrogen atom), 4.884
C-C: F[C](F)F + [c]1ccc(C2CC2)cc1, 4.834
C-H: FC(F)(F)c1ccc(C2[CH]C2)cc1 + [H] (hydrogen atom), 4.701
C-H: FC(F)(F)c1ccc([C]2CC2)cc1 + [H] (hydrogen atom), 4.235

### CC(=O)CS(=O)(=O)NCS(C)(=O)=O

N-H: CC(=O)CS(=O)(=O)[N]CS(C)(=O)=O + [H] (hydrogen atom), 4.619
C-H: [CH2]S(=O)(=O)CNS(=O)(=O)CC(C)=O + [H] (hydrogen atom), 4.551
C-H: [CH2]C(=O)CS(=O)(=O)NCS(C)(=O)=O + [H] (hydrogen atom), 4.174
C-H: CC(=O)[CH]S(=O)(=O)NCS(C)(=O)=O + [H] (hydrogen atom), 4.133
C-H: CC(=O)CS(=O)(=O)N[CH]S(C)(=O)=O + [H] (hydrogen atom), 4.080
C-N: CC(=O)CS([NH])(=O)=O + [CH2]S(C)(=O)=O, 4.026
C-C: [CH3] (methyl radical) + CS(=O)(=O)CNS(=O)(=O)C[C]=O, 3.741
C-C: C[C]=O (acetyl radical) + [CH2]S(=O)(=O)NCS(C)(=O)=O, 3.648
N-S: CC(=O)C[S](=O)=O + CS(=O)(=O)C[NH], 3.311
C-S: CC(=O)CS(=O)(=O)NC[S](=O)=O + [CH3] (methyl radical), 3.092
C-S: [CH2]C(C)=O + CS(=O)(=O)CN[S](=O)=O, 2.993
C-S: [CH2]NS(=O)(=O)CC(C)=O + C[S](=O)=O, 2.856

### C#Cc1ccnc(C(C)(C)C)n1

C-H: [C]#Cc1ccnc(C(C)(C)C)n1 + [H] (hydrogen atom), 5.798
C-C: [C]#C + CC(C)(C)c1n[c]ccn1, 5.708
C-H: C#Cc1[c]cnc(C(C)(C)C)n1 + [H] (hydrogen atom), 4.998
C-H: C#Cc1c[c]nc(C(C)(C)C)n1 + [H] (hydrogen atom), 4.603
C-H: C#Cc1ccnc(C([CH2])(C)C)n1 + [H] (hydrogen atom), 4.463
C-C: C#Cc1ccn[c]n1 + C[C](C)C (tert-butyl radical), 4.302
C-C: C#Cc1ccnc([C](C)C)n1 + [CH3] (methyl radical), 3.277

### CN(C)C1CC(=O)N1

N-H: CN(C)C1CC(=O)[N]1 + [H] (hydrogen atom), 4.704
C-H: CN(C)C1[CH]C(=O)N1 + [H] (hydrogen atom), 4.338
C-H: CN(C)[C]1CC(=O)N1 + [H] (hydrogen atom), 4.069
C-H: [CH2]N(C)C1CC(=O)N1 + [H] (hydrogen atom), 4.012
C-N: C[N]C + O=C1C[CH]N1, 3.548
C-N: [CH3] (methyl radical) + C[N]C1CC(=O)N1, 3.428

### C=CC(NC=CSC)OC

C-H: [CH]=CC(NC=CSC)OC + [H] (hydrogen atom), 4.846
C-H: C=[C]C(NC=CSC)OC + [H] (hydrogen atom), 4.809
C-H: C=CC(N[C]=CSC)OC + [H] (hydrogen atom), 4.710
C-H: C=CC(NC=[C]SC)OC + [H] (hydrogen atom), 4.553
C-N: C=CC([NH])OC + [CH]=CSC, 4.489
C-H: [CH2]OC(C=C)NC=CSC + [H] (hydrogen atom), 4.205
C-C: [CH]=C (vinyl radical) + CO[CH]NC=CSC, 4.142
C-H: [CH2]SC=CNC(C=C)OC + [H] (hydrogen atom), 4.079
C-S: [CH]=CNC(C=C)OC + C[S], 3.853
C-O: C=CC([O])NC=CSC + [CH3] (methyl radical), 3.733
N-H: C=CC([N]C=CSC)OC + [H] (hydrogen atom), 3.621
C-H: C=C[C](NC=CSC)OC + [H] (hydrogen atom), 3.560
C-O: C=C[CH]NC=CSC + C[O] (methoxy radical), 3.054
C-S: C=CC(NC=C[S])OC + [CH3] (methyl radical), 2.488
C-N: C=C[CH]OC + CSC=C[NH], 2.336

### O=C(CF)NCCl

N-H: O=C(CF)[N]CCl + [H] (hydrogen atom), 4.931
C-F: [CH2]C(=O)NCCl + [F] (fluorine atom), 4.753
C-N: O=[C]CF + [NH]CCl, 4.297
C-N: [NH]C(=O)CF + [CH2]Cl, 4.268
C-H: O=C([CH]F)NCCl + [H] (hydrogen atom), 4.123
C-H: O=C(CF)N[CH]Cl + [H] (hydrogen atom), 4.116
C-C: O=[C]NCCl + [CH2]F, 3.900
C-Cl: [CH2]NC(=O)CF + [Cl] (chlorine atom), 3.367